# Computed enthalpies of homolysis of CS(=O)(=O)C1CC1=O (gas phase, 298.15 K, some bonds left out, ±0.02 eV)

bond: radicals formed | enthalpy of homolysis (eV)
C-H: [CH2]S(=O)(=O)C1CC1=O + [H] | 4.534
C-S: [CH3] + O=C1CC1[S](=O)=O | 3.196